Calculated bonds broken and formed (isolated molecules, 298.15 K, bond dissociation enthalpies in kJ/mol, ±3 kJ/mol)

NCCC(=O)Nc1cccc(CN)c1 + C (methane) → CCc1cccc(NC(=O)CCN)c1 + N (ammonia)
Broken: C-N in NCCC(=O)Nc1cccc(CN)c1 307.2, C-H in C (methane) 438.0
Formed: C-C in CCc1cccc(NC(=O)CCN)c1 324.9, N-H in N (ammonia) 448.6
ΔH = 745.2 - 773.5 = -28.3 kJ/mol

NCCC(=O)Nc1cccc(CO)c1 + O (water) → NO (hydroxylamine) + CCC(=O)Nc1cccc(CO)c1
Broken: N-C in NCCC(=O)Nc1cccc(CO)c1 372.9, O-H in O (water) 496.4
Formed: N-O in NO (hydroxylamine) 265.9, C-H in CCC(=O)Nc1cccc(CO)c1 425.9
ΔH = 869.3 - 691.8 = 177.5 kJ/mol